**Calculated tautomers (isolated molecules, 298.15 K, ±0.6 kcal/mol)**

tautomer A: tautomer B; ΔH (A to B) (kcal/mol); ΔG (A to B) (kcal/mol)
C=C(O)N=c1ccc(C(C)=O)n[nH]1: CC(=O)Nc1ccc(C(C)=O)nn1; -27.6; -28.4
C=C(O)Nc1ccc(C(C)=O)nn1: CC(=O)Nc1ccc(C(C)=O)nn1; -21.4; -22.4
C=C(O)N=C1C=CC(C(=C)O)N=N1: CC(=O)Nc1ccc(C(C)=O)nn1; -71.8; -73.2
C=C(O)C1C=CC(=NC(C)=O)N=N1: CC(=O)Nc1ccc(C(C)=O)nn1; -55.2; -55.5
C=C(O)Nc1ccc(C(N)=O)nn1: CC(=O)Nc1ccc(C(N)=O)nn1; -21.7; -22.6
CC(O)=Nc1ccc(C(=N)O)nn1: CC(=O)Nc1ccc(C(N)=O)nn1; -19.8; -21.0
CC(=O)N=c1ccc(C(N)=O)n[nH]1: CC(=O)Nc1ccc(C(N)=O)nn1; -5.2; -5.7
CC(O)=Nc1ccc(C(N)=O)nn1: CC(=O)Nc1ccc(C(N)=O)nn1; -5.6; -6.5
C=C(O)Nc1ccc(C)nn1: CC(=O)Nc1ccc(C)nn1; -22.1; -23.1
C=C(O)N=c1ccc(C)n[nH]1: CC(=O)Nc1ccc(C)nn1; -28.6; -29.7
CC(O)=Nc1ccc(C)nn1: CC(=O)Nc1ccc(C)nn1; -5.0; -6.2
CC(=O)N=c1ccc(C2CC2)n[nH]1: CC(=O)Nc1ccc(C2CC2)nn1; -4.5; -4.9
C=C(O)Nc1ccc(C2CC2)nn1: CC(=O)Nc1ccc(C2CC2)nn1; -22.2; -23.0
C=C(O)N=c1ccc(C2CC2)n[nH]1: CC(=O)Nc1ccc(C2CC2)nn1; -28.7; -29.9
CC(O)=Nc1ccc(C2CC2)nn1: CC(=O)Nc1ccc(C2CC2)nn1; -5.1; -6.0